# Computed reaction enthalpies from bond strengths (gas phase, 298.15 K, bond dissociation enthalpies in kJ/mol, machine-learned potential, ±3 kJ/mol)

NC(=O)c1cccc(NCc2ccccc2)c1 + hydrogen peroxide (OO) → O=C(O)c1cccc(NCc2ccccc2)c1 + hydroxylamine (NO); broken C-N in NC(=O)c1cccc(NCc2ccccc2)c1 410.5, O-O in hydrogen peroxide (OO) 209.5; formed C-O in O=C(O)c1cccc(NCc2ccccc2)c1 457.8, N-O in hydroxylamine (NO) 265.9; ΔH 620.0 - 723.7 = -103.7 kJ/mol

CCC1CN([N+](=O)[O-])CCO1 + hydrogen ([H][H]) → O=[N+]([O-])N1CCOCC1 + ethane (CC); broken C-C in CCC1CN([N+](=O)[O-])CCO1 373.9, H-H in hydrogen ([H][H]) 435.4; formed C-H in O=[N+]([O-])N1CCOCC1 408.0, C-H in ethane (CC) 422.8; ΔH 809.3 - 830.8 = -21.5 kJ/mol